## Calculated electron affinities of radicals (gas phase, 298.15 K, ±2 kJ/mol)

radical	anion	electron affinity (kJ/mol)
N[C](C=O)C(=O)NC[N+](=O)[O-]	N[C-](C=O)C(=O)NC[N+](=O)[O-]	236.2
NC(C=O)C(=O)[N]C[N+](=O)[O-]	NC(C=O)C(=O)[N-]C[N+](=O)[O-]	392.0
[NH]C(C=O)C(=O)NCc1ccccc1	[NH-]C(C=O)C(=O)NCc1ccccc1	204.2
N[C](C=O)C(=O)NCc1ccccc1	N[C-](C=O)C(=O)NCc1ccccc1	218.2
NC(C=O)C(=O)[N]Cc1ccccc1	NC(C=O)C(=O)[N-]Cc1ccccc1	331.4
N[C](CC(=O)O)C(=O)NCC(F)(F)F	N[C-](CC(=O)O)C(=O)NCC(F)(F)F	207.5
NC([CH]C(=O)O)C(=O)NCC(F)(F)F	NC([CH-]C(=O)O)C(=O)NCC(F)(F)F	252.8
NC(CC([O])=O)C(=O)NCC(F)(F)F	NC(CC(=O)[O-])C(=O)NCC(F)(F)F	407.7
NC(CC(=O)O)C(=O)[N]CC(F)(F)F	NC(CC(=O)O)C(=O)[N-]CC(F)(F)F	399.1
[NH]C(CCO)C(=O)NCOc1ccccc1	[NH-]C(CCO)C(=O)NCOc1ccccc1	224.1
N[C](CCO)C(=O)NCOc1ccccc1	N[C-](CCO)C(=O)NCOc1ccccc1	155.3
NC(CCO)C(=O)[N]COc1ccccc1	NC(CCO)C(=O)[N-]COc1ccccc1	335.9
N[C](CCO)C(=O)NCS	N[C-](CCO)C(=O)NCS	138.0
NC(CCO)C(=O)[N]CS	NC(CCO)C(=O)[N-]CS	352.9
NC(CCO)C(=O)NC[S]	NC(CCO)C(=O)NC[S-]	248.5
NC(CCl)C(=O)[N]CC(=O)O	NC(CCl)C(=O)[N-]CC(=O)O	387.2
NC(CCl)C(=O)N[CH]C(=O)O	NC(CCl)C(=O)N[CH-]C(=O)O	181.6
NC(CCl)C(=O)NCC([O])=O	NC(CCl)C(=O)NCC(=O)[O-]	392.2